**Computed bonds broken and formed (isolated molecules, 298.15 K, bond dissociation enthalpies in kcal/mol, ±0.6 kcal/mol)**

O=CCCc1ccccc1 + Br → O=CC(Br)Cc1ccccc1 + [H][H]: ΔH 13.6 kcal/mol
  broken: C-H in O=CCCc1ccccc1 90.5, Br-H in Br 87.2
  formed: C-Br in O=CC(Br)Cc1ccccc1 60.0, H-H in [H][H] 104.1

O=[N+]([O-])CCCc1ccccc1 + CCl → Cc1ccccc1 + O=[N+]([O-])CCCCl: ΔH -0.3 kcal/mol
  broken: C-C in O=[N+]([O-])CCCc1ccccc1 104.0, C-Cl in CCl 83.6
  formed: C-C in Cc1ccccc1 103.0, C-Cl in O=[N+]([O-])CCCCl 84.9

O=[N+]([O-])c1ccc(CCCCl)cc1 + OO → O + O=[N+]([O-])c1ccc(C(O)CCCl)cc1: ΔH -64.0 kcal/mol
  broken: H-C in O=[N+]([O-])c1ccc(CCCCl)cc1 88.6, O-O in OO 50.1
  formed: H-O in O 118.6, C-O in O=[N+]([O-])c1ccc(C(O)CCCl)cc1 84.1